## Computed bond dissociation enthalpies (gas phase, 298.15 K, ±0.5 kcal/mol)

### CSc1cocc1C(=O)O

bond	radicals formed	bond dissociation enthalpy (kcal/mol)
C-H	CSc1[c]occ1C(=O)O + [H]	121.5
C-H	CSc1co[c]c1C(=O)O + [H]	120.0
C-C	CSc1[c]coc1 + O=[C]O	114.0
O-H	CSc1cocc1C([O])=O + [H]	110.3
C-O	CSc1cocc1[C]=O + [OH]	108.8
C-H	[CH2]Sc1cocc1C(=O)O + [H]	96.4
C-S	C[S] + O=C(O)c1[c]coc1	93.5
C-S	[CH3] + O=C(O)c1cocc1[S]	66.3

### CSc1cocc1CN

bond	radicals formed	bond dissociation enthalpy (kcal/mol)
C-H	CSc1[c]occ1CN + [H]	120.2
C-H	CSc1co[c]c1CN + [H]	118.9
C-C	CSc1[c]coc1 + [CH2]N	104.3
N-H	CSc1cocc1C[NH] + [H]	100.3
C-H	[CH2]Sc1cocc1CN + [H]	95.2
C-S	C[S] + NCc1[c]coc1	93.7
C-H	CSc1cocc1[CH]N + [H]	82.5
C-N	[CH2]c1cocc1SC + [NH2]	74.4
C-S	[CH3] + NCc1cocc1[S]	64.2